Relaxed molecules, calculated positions (Å). Atoms in the order of the SMILES, hydrogens last

Clc1ccc(CO[SiH2]c2ccco2)cc1

Cl1: at (-2.407, 3.004, 1.206)
C2: at (-1.959, 1.541, 0.396)
C3: at (-1.765, 1.552, -0.976)
C4: at (-1.371, 0.376, -1.610)
C5: at (-1.181, -0.795, -0.887)
C6: at (-0.671, -2.044, -1.550)
O7: at (0.551, -2.497, -0.976)
Si8: at (1.902, -1.574, -0.861)
C9: at (1.787, -0.233, 0.407)
C10: at (1.758, 1.128, 0.297)
C11: at (1.600, 1.657, 1.614)
C12: at (1.545, 0.580, 2.437)
O13: at (1.659, -0.572, 1.736)
C14: at (-1.402, -0.784, 0.492)
C15: at (-1.787, 0.378, 1.140)
H16: at (-1.905, 2.466, -1.534)
H17: at (-1.195, 0.383, -2.678)
H18: at (-1.380, -2.863, -1.434)
H19: at (-0.533, -1.863, -2.619)
H20: at (2.160, -0.874, -2.138)
H21: at (2.970, -2.522, -0.523)
H22: at (1.829, 1.683, -0.622)
H23: at (1.532, 2.689, 1.907)
H24: at (1.437, 0.476, 3.501)
H25: at (-1.235, -1.686, 1.065)
H26: at (-1.941, 0.396, 2.208)

Cc1ccc(CNC(=O)[C@H](N)Br)cc1

C1: at (4.712, -0.642, 0.186)
C2: at (3.255, -0.512, -0.155)
C3: at (2.742, 0.681, -0.661)
C4: at (1.398, 0.795, -1.001)
C5: at (0.532, -0.284, -0.840)
C6: at (-0.929, -0.144, -1.154)
N7: at (-1.658, 0.234, 0.050)
C8: at (-3.006, 0.272, 0.047)
O9: at (-3.700, -0.152, -0.858)
C10: at (-3.642, 0.875, 1.292)
N11: at (-4.934, 0.399, 1.442)
Br12: at (-3.494, 2.899, 0.975)
C13: at (1.040, -1.478, -0.333)
C14: at (2.383, -1.590, 0.003)
H15: at (4.865, -1.373, 0.977)
H16: at (5.287, -0.967, -0.681)
H17: at (5.122, 0.311, 0.517)
H18: at (3.401, 1.531, -0.790)
H19: at (1.019, 1.730, -1.394)
H20: at (-1.086, 0.604, -1.934)
H21: at (-1.347, -1.082, -1.513)
H22: at (-1.167, 0.778, 0.739)
H23: at (-3.043, 0.771, 2.189)
H24: at (-5.411, 0.322, 0.554)
H25: at (-5.479, 0.872, 2.143)
H26: at (0.378, -2.324, -0.199)
H27: at (2.759, -2.525, 0.397)

N#Cc1ccc([C@H]2CCC=C[C@@H]2[C@@H]2CO2)cc1

N1: at (-3.400, 4.796, 1.874)
C2: at (-2.836, 3.838, 1.548)
C3: at (-2.139, 2.651, 1.143)
C4: at (-1.766, 2.481, -0.192)
C5: at (-1.097, 1.331, -0.577)
C6: at (-0.785, 0.333, 0.351)
C7: at (-0.061, -0.918, -0.076)
C8: at (-0.850, -1.710, -1.120)
C9: at (-0.192, -3.059, -1.382)
C10: at (1.288, -2.920, -1.579)
C11: at (1.968, -1.818, -1.255)
C12: at (1.348, -0.610, -0.604)
C13: at (2.235, -0.124, 0.512)
C14: at (2.407, 1.297, 0.798)
O15: at (3.425, 0.555, 0.117)
C16: at (-1.166, 0.519, 1.679)
C17: at (-1.837, 1.665, 2.081)
H18: at (-2.006, 3.247, -0.915)
H19: at (-0.815, 1.209, -1.614)
H20: at (0.051, -1.557, 0.808)
H21: at (-0.885, -1.136, -2.050)
H22: at (-1.879, -1.844, -0.784)
H23: at (-0.388, -3.740, -0.548)
H24: at (-0.637, -3.527, -2.262)
H25: at (1.819, -3.760, -2.009)
H26: at (3.034, -1.763, -1.441)
H27: at (1.291, 0.200, -1.338)
H28: at (2.386, -0.832, 1.324)
H29: at (2.668, 1.618, 1.798)
H30: at (1.881, 2.020, 0.186)
H31: at (-0.933, -0.245, 2.409)
H32: at (-2.128, 1.800, 3.112)

O=C[C@H]1CN=NN1

O1: at (-1.443, -1.363, -1.223)
C2: at (-0.371, -0.816, -1.248)
C3: at (0.397, -0.428, 0.002)
C4: at (0.652, 1.076, 0.086)
N5: at (-0.448, 1.557, 0.954)
N6: at (-0.987, 0.595, 1.524)
N7: at (-0.378, -0.621, 1.214)
H8: at (0.124, -0.565, -2.204)
H9: at (1.327, -0.997, 0.022)
H10: at (0.621, 1.595, -0.868)
H11: at (1.595, 1.306, 0.582)
H12: at (-1.089, -1.340, 1.161)

O=C(COC(F)(F)F)/N=C/CCO

O1: at (-2.461, 0.319, -1.511)
C2: at (-1.344, -0.036, -1.228)
C3: at (-0.490, -0.738, -2.267)
O4: at (0.667, -1.355, -1.710)
C5: at (1.834, -0.756, -1.994)
F6: at (1.848, 0.537, -1.660)
F7: at (2.787, -1.376, -1.327)
F8: at (2.122, -0.812, -3.299)
N9: at (-0.716, 0.224, 0.000)
C10: at (-1.388, -0.019, 1.057)
C11: at (-0.857, 0.290, 2.414)
C12: at (0.600, 0.723, 2.421)
O13: at (0.802, 1.943, 1.740)
H14: at (-0.226, -0.018, -3.040)
H15: at (-1.092, -1.522, -2.720)
H16: at (-2.383, -0.465, 0.985)
H17: at (-0.997, -0.591, 3.046)
H18: at (-1.484, 1.077, 2.843)
H19: at (1.219, -0.071, 1.993)
H20: at (0.922, 0.884, 3.448)
H21: at (0.637, 1.760, 0.810)

N#C[C@](N)(F)CCc1ccccc1

N1: at (1.226, -3.182, -2.514)
C2: at (0.286, -2.821, -1.948)
C3: at (-0.896, -2.331, -1.201)
N4: at (-1.489, -3.413, -0.516)
F5: at (-1.755, -1.789, -2.175)
C6: at (-0.523, -1.210, -0.246)
C7: at (0.105, 0.000, -0.934)
C8: at (0.410, 1.082, 0.064)
C9: at (-0.543, 2.050, 0.376)
C10: at (-0.281, 3.025, 1.333)
C11: at (0.944, 3.043, 1.991)
C12: at (1.902, 2.082, 1.687)
C13: at (1.635, 1.109, 0.731)
H14: at (-1.769, -4.155, -1.143)
H15: at (-2.281, -3.106, 0.030)
H16: at (0.156, -1.618, 0.503)
H17: at (-1.441, -0.912, 0.266)
H18: at (-0.579, 0.375, -1.695)
H19: at (1.022, -0.307, -1.440)
H20: at (-1.495, 2.044, -0.141)
H21: at (-1.028, 3.772, 1.558)
H22: at (1.151, 3.803, 2.732)
H23: at (2.858, 2.093, 2.191)
H24: at (2.387, 0.367, 0.492)

O=[N+]([O-])COCOCB(O)O

O1: at (-1.785, -1.714, -1.240)
N2: at (-0.743, -1.765, -0.605)
O3: at (0.379, -1.710, -1.067)
C4: at (-0.888, -1.980, 0.896)
O5: at (0.079, -1.327, 1.614)
C6: at (-0.230, 0.044, 1.824)
O7: at (-0.300, 0.759, 0.642)
C8: at (0.988, 1.071, 0.078)
B9: at (0.777, 1.597, -1.397)
O10: at (1.860, 2.082, -2.058)
O11: at (-0.438, 1.575, -1.998)
H12: at (-1.902, -1.651, 1.118)
H13: at (-0.771, -3.051, 1.030)
H14: at (0.558, 0.412, 2.480)
H15: at (-1.210, 0.124, 2.297)
H16: at (1.613, 0.176, 0.066)
H17: at (1.481, 1.820, 0.705)
H18: at (1.642, 2.348, -2.954)
H19: at (-1.109, 1.190, -1.430)

CC#C[C@H](Br)CCCCO

C1: at (0.045, 3.607, -1.741)
C2: at (-0.099, 2.161, -1.867)
C3: at (-0.228, 0.967, -1.983)
C4: at (-0.356, -0.473, -2.106)
Br5: at (-2.268, -0.952, -2.226)
C6: at (0.305, -1.248, -0.973)
C7: at (-0.180, -0.876, 0.419)
C8: at (0.535, -1.672, 1.502)
C9: at (0.052, -1.331, 2.900)
O10: at (0.337, 0.010, 3.272)
H11: at (-0.888, 4.104, -1.998)
H12: at (0.823, 3.976, -2.406)
H13: at (0.308, 3.882, -0.721)
H14: at (0.034, -0.803, -3.064)
H15: at (0.153, -2.314, -1.153)
H16: at (1.379, -1.053, -1.046)
H17: at (-1.257, -1.052, 0.486)
H18: at (-0.016, 0.193, 0.568)
H19: at (0.376, -2.741, 1.335)
H20: at (1.611, -1.492, 1.449)
H21: at (0.562, -1.950, 3.634)
H22: at (-1.021, -1.531, 2.983)
H23: at (-0.204, 0.590, 2.735)